Isomers of C17H26ClNOS (computed, isolated molecules, 298.15 K, ±1.3 kJ/mol)

isomer	ΔH relative to the lowest isomer listed (kJ/mol)
CS[C@H]1CCCC[C@](C)(/C(Cl)=C/c2ncco2)[C@@H]1C(C)C	0.0
CS[C@H]1CCCC[C@@](C)(/C(Cl)=C/c2ncco2)[C@H]1C(C)C	0.5
CS[C@H]1CCCC[C@](C)(/C(Cl)=C\c2ncco2)[C@H]1C(C)C	18.5
CS[C@H]1CCCC[C@](C)(/C(Cl)=C\c2ncco2)[C@@H]1C(C)C	20.6